Conformers, computed (gas phase, atoms numbered as in the SMILES, hydrogens last, ±0.1 kcal/mol):

CC(=O)N1CN[C@H]2CCCC[C@@]2([N+](=O)[O-])[C@@H]1CO

conformer	shape	relative energy (kcal/mol)
1	C1-C2-N4-C5 -17°; C11-C12-N13-O14 43°; C12-C16-C17-O18 -167°; C16-C17-O18-H37 -44°; N6 on C7 axial; N13 on C12 axial; C16 on C12 equatorial; hydrogen bond O18-H···O3 2.20 Å	0.00
2	C1-C2-N4-C5 13°; C11-C12-N13-O14 28°; C12-C16-C17-O18 80°; C16-C17-O18-H37 -93°; N6 on C7 axial; N13 on C12 axial; C16 on C12 equatorial; hydrogen bond O18-H···O15 2.16 Å	2.29
3	C1-C2-N4-C5 180°; C11-C12-N13-O14 -137°; C12-C16-C17-O18 179°; C16-C17-O18-H37 -179°; N6 on C7 axial; N13 on C12 axial; C16 on C12 equatorial	3.13
4	C1-C2-N4-C5 -176°; C11-C12-N13-O14 31°; C12-C16-C17-O18 80°; C16-C17-O18-H37 -96°; N6 on C7 axial; N13 on C12 axial; C16 on C12 equatorial; hydrogen bond O18-H···O15 2.20 Å	3.31

C1CC[C@H]2CCNC[C@@H]2CNC1

conformer	shape	relative energy (kcal/mol)
1	C3 on C4 equatorial; C10 on C9 equatorial	0.00
2	C3 on C4 equatorial; C10 on C9 equatorial	1.33
3	C3 on C4 equatorial; C10 on C9 equatorial	1.57
4	C3 on C4 equatorial; C10 on C9 equatorial	2.54
5	differs in other angles	7.21

NN[C@H]1CCC[C@H]1C(=O)O

conformer	shape	relative energy (kcal/mol)
1	H11-N1-N2-C3 84°; N1-N2-C3-C4 171°; C6-C7-C8-O9 30°; C7-C8-O10-H22 -176°	0.00
2	H11-N1-N2-C3 32°; N1-N2-C3-C4 71°; C6-C7-C8-O9 130°; C7-C8-O10-H22 -179°; hydrogen bond N2-H···O9 2.19 Å	0.51
3	H11-N1-N2-C3 -83°; N1-N2-C3-C4 59°; C6-C7-C8-O9 -38°; C7-C8-O10-H22 -5°	1.05
4	H11-N1-N2-C3 30°; N1-N2-C3-C4 72°; C6-C7-C8-O9 -10°; C7-C8-O10-H22 178°	1.27
5	H11-N1-N2-C3 -87°; N1-N2-C3-C4 67°; C6-C7-C8-O9 92°; C7-C8-O10-H22 178°; hydrogen bond N2-H···O9 2.27 Å	1.41

NN[C@H]1CC[C@](OCC=O)(C(=O)O[C@@H](NN)C(N)=O)[C@H](NO)C1

conformer	shape	relative energy (kcal/mol)
1	H24-N1-N2-C3 -87°; N1-N2-C3-C4 73°; C5-C6-O7-C8 -85°; C6-O7-C8-C9 58°; O7-C8-C9-O10 -129°; N2 on C3 equatorial; O7 on C6 axial; C11 on C6 equatorial; N21 on C20 axial; hydrogen bond N16-H···O10 2.21 Å	0.00
2	H24-N1-N2-C3 92°; N1-N2-C3-C4 -53°; C5-C6-O7-C8 -60°; C6-O7-C8-C9 101°; O7-C8-C9-O10 -149°; N2 on C3 equatorial; O7 on C6 axial; C11 on C6 equatorial; N21 on C20 axial; hydrogen bond O22-H···O12 2.25 Å	0.74
3	H24-N1-N2-C3 87°; N1-N2-C3-C4 72°; C5-C6-O7-C8 -58°; C6-O7-C8-C9 -104°; O7-C8-C9-O10 3°; N2 on C3 equatorial; O7 on C6 axial; C11 on C6 equatorial; N21 on C20 axial; hydrogen bond N18-H···O12 2.17 Å; hydrogen bond N21-H···O12 2.12 Å	2.48
4	H24-N1-N2-C3 -86°; N1-N2-C3-C4 175°; C5-C6-O7-C8 -60°; C6-O7-C8-C9 -165°; O7-C8-C9-O10 -173°; N2 on C3 equatorial; O7 on C6 axial; C11 on C6 equatorial; N21 on C20 axial; hydrogen bond N21-H···O19 2.08 Å	2.78
5	H24-N1-N2-C3 -86°; N1-N2-C3-C4 -59°; C5-C6-O7-C8 -70°; C6-O7-C8-C9 93°; O7-C8-C9-O10 -156°; N2 on C3 equatorial; O7 on C6 axial; C11 on C6 equatorial; N21 on C20 axial; hydrogen bond N15-H···O19 2.11 Å; hydrogen bond N16-H···O12 2.19 Å	6.31

NN[C@H]1CC[C@@](OCC=O)(C(=O)O[C@H](NN)C(N)=O)[C@@H](NO)C1

conformer	shape	relative energy (kcal/mol)
1	H24-N1-N2-C3 152°; N1-N2-C3-C4 59°; C5-C6-O7-C8 51°; C6-O7-C8-C9 171°; O7-C8-C9-O10 -1°; N2 on C3 equatorial; O7 on C6 equatorial; C11 on C6 axial; N21 on C20 equatorial; hydrogen bond N16-H···O22 2.11 Å	0.00
2	H24-N1-N2-C3 -31°; N1-N2-C3-C4 171°; C5-C6-O7-C8 74°; C6-O7-C8-C9 101°; O7-C8-C9-O10 -161°; N2 on C3 axial; O7 on C6 axial; C11 on C6 equatorial; N21 on C20 axial; hydrogen bond N18-H···O12 2.15 Å	0.18
3	H24-N1-N2-C3 -156°; N1-N2-C3-C4 73°; C5-C6-O7-C8 58°; C6-O7-C8-C9 -103°; O7-C8-C9-O10 6°; hydrogen bond N18-H···O12 2.15 Å	6.75
4	H24-N1-N2-C3 90°; N1-N2-C3-C4 70°; C5-C6-O7-C8 -42°; C6-O7-C8-C9 -169°; O7-C8-C9-O10 180°; N2 on C3 equatorial; O7 on C6 equatorial; C11 on C6 axial; N21 on C20 equatorial	7.14
5	H24-N1-N2-C3 -65°; N1-N2-C3-C4 73°; C5-C6-O7-C8 55°; C6-O7-C8-C9 131°; O7-C8-C9-O10 158°; hydrogen bond N16-H···O22 2.17 Å	7.65

CC(=O)NC[C@H](C(=O)NCC#N)C(C)C

conformer	shape	relative energy (kcal/mol)
1	C1-C2-N4-C5 -173°; C2-N4-C5-C6 -61°; N4-C5-C6-C7 -41°; C5-C6-C7-O8 -75°; C6-C7-N9-C10 -169°; hydrogen bond N9-H···O3 2.24 Å	0.00
2	C1-C2-N4-C5 179°; C2-N4-C5-C6 110°; N4-C5-C6-C7 -54°; C5-C6-C7-O8 150°; C6-C7-N9-C10 169°; hydrogen bond N9-H···O3 1.92 Å	0.54
3	C1-C2-N4-C5 -176°; C2-N4-C5-C6 -55°; N4-C5-C6-C7 -47°; C5-C6-C7-O8 -72°; C6-C7-N9-C10 -170°; hydrogen bond N9-H···O3 2.25 Å	1.87
4	C1-C2-N4-C5 -180°; C2-N4-C5-C6 71°; N4-C5-C6-C7 -136°; C5-C6-C7-O8 -102°; C6-C7-N9-C10 -174°; hydrogen bond N9-H···O3 2.00 Å	2.23
5	C1-C2-N4-C5 176°; C2-N4-C5-C6 -77°; N4-C5-C6-C7 -60°; C5-C6-C7-O8 -18°; C6-C7-N9-C10 169°	3.52